Electron affinities of radicals, computed (isolated molecules, 298.15 K, ±2 kJ/mol):

radical,anion,electron affinity (kJ/mol)
CN(C)C([NH])(O)Cc1ccco1,CN(C)C([NH-])(O)Cc1ccco1,171
CN(C)C(N)([O])Cc1ccco1,CN(C)C(N)([O-])Cc1ccco1,247
[O]c1cccc(Cc2cccc3nccnc23)c1,[O-]c1cccc(Cc2cccc3nccnc23)c1,234
CCC1=C[N]c2cc(C#N)ccc21,CCc1c[n-]c2cc(C#N)ccc12,286
[O]c1ccnc(Cc2ccccc2)n1,[O-]c1ccnc(Cc2ccccc2)n1,339
[CH2]S(=O)(=O)c1cccc(C=CCN(C)C)c1,[CH2-]S(=O)(=O)c1cccc(C=CCN(C)C)c1,233
[O]c1cc(C2CC2)[nH]n1,[O-]c1cc(C2CC2)[nH]n1,183
OC1=N[N]C(C2CC2)=C1,Oc1cc(C2CC2)[n-]n1,243